Relaxed molecules, computed positions (Å). Atoms in no particular order

atom,x (Å),y (Å),z (Å)
C1,1.75,-0.65,-1.75
H2,-0.61,2.15,-0.55
H3,-0.63,1.20,1.96
C4,2.11,0.69,-1.94
C5,1.25,1.69,-1.51
H6,-0.19,0.69,3.67
O7,-1.61,-2.50,0.94
C8,-1.40,-1.32,1.11
C9,-0.90,-0.85,2.42
H10,0.28,-2.01,-0.98
H11,3.04,0.94,-2.43
H12,-2.09,0.58,0.36
H13,-2.28,-0.80,-0.73
C14,0.56,-0.97,-1.13
C15,-0.56,0.41,2.70
C16,0.06,1.37,-0.88
C17,-0.30,0.04,-0.68
H18,-0.80,-1.63,3.17
H19,2.41,-1.43,-2.09
H20,1.52,2.73,-1.65
C21,-1.61,-0.32,-0.01

Bonds of each atom but hydrogen, with their lengths:
C1: C4 1.40, C14 1.38, H19 1.08
C4: C1 1.40, C5 1.39, H11 1.08
C5: C4 1.39, C16 1.38, H20 1.08
O7: C8 1.21
C8: O7 1.21, C9 1.48, C21 1.52
C9: C8 1.48, C15 1.33, H18 1.09
C14: C1 1.38, H10 1.09, C17 1.40
C15: H3 1.08, H6 1.08, C9 1.33
C16: H2 1.08, C5 1.38, C17 1.39
C17: C14 1.40, C16 1.39, C21 1.51
C21: C8 1.52, H12 1.09, H13 1.09, C17 1.51

Double bonds: O7=C8, C9=C15
Aromatic bonds: C1:C4, C1:C14, C4:C5, C5:C16, C14:C17, C16:C17

SMILES: C=CC(=O)Cc1ccccc1

Atoms in the order of the SMILES: C15, C9, C8, O7, C21, C17, C14, C1, C4, C5, C16

---

atom,x (Å),y (Å),z (Å)
S1,-1.65,-1.64,-1.55
Cl2,2.33,-0.28,1.49
C3,-0.73,-2.43,-0.22
C4,0.10,1.64,0.35
O5,-2.73,-2.56,-1.96
C6,-2.46,-0.43,-0.48
C7,1.52,1.72,-0.16
H8,-1.44,-2.79,0.53
H9,1.66,1.04,-1.00
O10,-0.59,0.71,-0.37
H11,-0.21,-3.27,-0.68
H12,2.30,2.04,1.82
H13,1.69,2.74,-0.51
O14,-0.34,2.28,1.26
C15,2.50,1.42,0.95
H16,3.52,1.54,0.62
N17,-1.95,0.63,0.02
H18,-0.03,-1.72,0.21
H19,-3.51,-0.62,-0.31

Bonds of each atom but hydrogen, with their lengths:
S1: C3 1.80, O5 1.48, C6 1.81
Cl2: C15 1.79
C3: S1 1.80, H8 1.09, H11 1.09, H18 1.09
C4: C7 1.51, O10 1.36, O14 1.20
O5: S1 1.48
C6: S1 1.81, N17 1.28, H19 1.08
C7: C4 1.51, H9 1.09, H13 1.09, C15 1.51
O10: C4 1.36, N17 1.42
O14: C4 1.20
C15: Cl2 1.79, C7 1.51, H12 1.09, H16 1.08
N17: C6 1.28, O10 1.42

Double bonds: S1=O5, C4=O14, C6=N17

SMILES: C[S@@](=O)/C=N\OC(=O)CCCl

Atoms in the order of the SMILES: C3, S1, O5, C6, N17, O10, C4, O14, C7, C15, Cl2

---

atom,x (Å),y (Å),z (Å)
C1,-1.07,-0.15,-0.34
N2,0.30,-0.95,1.42
C3,1.90,0.60,1.56
H4,2.83,0.23,1.15
H5,2.12,1.34,2.32
H6,0.23,1.81,0.85
H7,-0.88,-2.21,-1.08
N8,0.24,-0.21,0.24
H9,1.42,1.41,-0.42
C10,-1.14,-0.14,-1.84
H11,-0.21,-0.17,-2.37
C12,-1.55,-1.36,-1.07
N13,1.20,-0.56,2.18
H14,-1.92,0.46,-2.29
H15,-1.80,0.43,0.21
C16,0.93,1.05,0.48
H17,-2.60,-1.60,-1.00

Bonds of each atom but hydrogen, with their lengths:
C1: N8 1.43, C10 1.50, C12 1.49, H15 1.08
N2: N8 1.39, N13 1.24
C3: H4 1.08, H5 1.08, N13 1.49, C16 1.52
N8: C1 1.43, N2 1.39, C16 1.46
C10: C1 1.50, H11 1.07, C12 1.50, H14 1.08
C12: C1 1.49, H7 1.08, C10 1.50, H17 1.08
N13: N2 1.24, C3 1.49
C16: C3 1.52, H6 1.10, N8 1.46, H9 1.09

Double bond: N2=N13

SMILES: C1CN(C2CC2)N=N1

Atoms in the order of the SMILES: C3, C16, N8, C1, C10, C12, N2, N13

---

atom,x (Å),y (Å),z (Å)
C1,1.58,-0.30,-1.69
C2,-1.72,3.62,-0.75
O3,0.24,-2.22,0.00
H4,2.23,-2.38,0.58
H5,1.03,-2.64,1.87
H6,-1.97,-0.97,-0.21
C7,-1.12,-0.46,-0.68
H8,1.50,-1.34,-2.00
O9,0.81,0.55,2.22
H10,-1.11,-0.49,3.28
H11,-1.01,-0.87,-1.68
H12,2.60,0.05,-1.82
C13,-1.51,2.17,-0.74
H14,1.46,0.81,1.55
H15,1.24,-3.86,0.60
H16,-0.91,4.12,-1.27
H17,-2.65,3.87,-1.25
C18,0.12,-0.82,0.15
O19,-1.08,-0.86,2.40
C20,1.24,-2.79,0.81
O21,1.29,-0.16,-0.30
C22,-1.35,0.98,-0.72
H23,0.91,0.32,-2.29
B24,-0.05,-0.34,1.68
H25,-1.76,4.01,0.26

Bonds of each atom but hydrogen, with their lengths:
C1: H8 1.09, H12 1.09, O21 1.43, H23 1.09
C2: C13 1.47, H16 1.08, H17 1.09, H25 1.08
O3: C18 1.41, C20 1.41
C7: H6 1.10, H11 1.09, C18 1.53, C22 1.46
O9: H14 0.97, B24 1.35
C13: C2 1.47, C22 1.20
C18: O3 1.41, C7 1.53, O21 1.42, B24 1.61
O19: H10 0.96, B24 1.36
C20: O3 1.41, H4 1.10, H5 1.09, H15 1.09
O21: C1 1.43, C18 1.42
C22: C7 1.46, C13 1.20
B24: O9 1.35, C18 1.61, O19 1.36

Triple bond: C13#C22

SMILES: CC#CCC(OC)(OC)B(O)O

Atoms in the order of the SMILES: C2, C13, C22, C7, C18, O21, C1, O3, C20, B24, O19, O9

---

atom,x (Å),y (Å),z (Å)
H1,-2.54,0.17,2.34
C2,1.12,-0.17,-1.16
H3,2.55,-0.94,0.24
H4,1.31,2.07,-3.87
H5,-0.76,-1.07,-1.70
O6,1.03,-0.13,1.27
C7,-1.82,0.38,3.12
H8,-2.03,1.28,3.68
Br9,-1.93,-1.10,4.38
O10,-0.53,0.51,2.61
H11,1.02,-1.85,0.12
C12,1.47,-0.87,0.10
O13,-1.03,-1.03,1.03
S14,2.13,1.07,-1.81
C15,-0.25,-0.30,1.57
C16,1.07,1.33,-3.12
H17,-0.80,0.51,-3.81
C18,0.01,-0.35,-1.94
C19,-0.02,0.51,-3.07

Bonds of each atom but hydrogen, with their lengths:
C2: C12 1.48, S14 1.73, C18 1.37
O6: C12 1.45, C15 1.33
C7: H1 1.08, H8 1.08, Br9 1.95, O10 1.39
Br9: C7 1.95
O10: C7 1.39, C15 1.35
C12: C2 1.48, H3 1.09, O6 1.45, H11 1.08
O13: C15 1.20
S14: C2 1.73, C16 1.71
C15: O6 1.33, O10 1.35, O13 1.20
C16: H4 1.08, S14 1.71, C19 1.36
C18: C2 1.37, H5 1.08, C19 1.42
C19: C16 1.36, H17 1.08, C18 1.42

Double bond: O13=C15
Aromatic bonds: C2:S14, C2:C18, S14:C16, C16:C19, C18:C19

SMILES: O=C(OCBr)OCc1cccs1

Atoms in the order of the SMILES: O13, C15, O10, C7, Br9, O6, C12, C2, C18, C19, C16, S14

---

atom,x (Å),y (Å),z (Å)
C1,-0.27,-0.13,0.53
O2,-0.10,1.24,2.74
H3,1.16,-3.87,-2.15
O4,-1.43,-2.45,-2.10
C5,-0.68,3.30,1.63
H6,0.04,3.75,0.95
H7,1.99,-2.64,-1.16
C8,-0.40,1.84,1.75
H9,1.27,-2.19,-2.74
H10,-1.67,3.46,1.22
S11,-0.38,-2.46,-1.06
O12,-0.52,1.23,0.52
H13,-0.73,-0.67,1.34
H14,-0.60,3.76,2.61
H15,0.05,-0.12,-1.66
C16,0.03,-0.73,-0.76
C17,1.18,-2.82,-1.86
O18,1.05,-0.50,0.21

Bonds of each atom but hydrogen, with their lengths:
C1: O12 1.38, H13 1.08, C16 1.45, O18 1.41
O2: C8 1.20
O4: S11 1.48
C5: H6 1.09, C8 1.49, H10 1.08, H14 1.09
C8: O2 1.20, C5 1.49, O12 1.38
S11: O4 1.48, C16 1.80, C17 1.79
O12: C1 1.38, C8 1.38
C16: C1 1.45, S11 1.80, H15 1.09, O18 1.43
C17: H3 1.09, H7 1.09, H9 1.09, S11 1.79
O18: C1 1.41, C16 1.43

Double bonds: O2=C8, O4=S11

SMILES: CC(=O)O[C@@H]1O[C@H]1[S@](C)=O

Atoms in the order of the SMILES: C5, C8, O2, O12, C1, O18, C16, S11, C17, O4